## Bond dissociation enthalpy by substituent, computed (gas phase, 298.15 K, ±0.5 kcal/mol)

| substituent | molecule | product | bond dissociation enthalpy (kcal/mol) |
| --- | --- | --- | --- |
| 4-cyanophenyl | N#Cc1ccc(NC(=O)NC2CC2)cc1 | N#Cc1ccc(NC(=O)[N]C2CC2)cc1 + [H] | 95.5 |
| H | NC(=O)NC1CC1 | NC(=O)[N]C1CC1 + [H] | 97.0 |
| silyl | O=C(N[SiH3])NC1CC1 | O=C([N]C1CC1)N[SiH3] + [H] | 97.6 |
| dimethylamino | CN(C)NC(=O)NC1CC1 | CN(C)NC(=O)[N]C1CC1 + [H] | 98.4 |
| methylsulfonyl | CS(=O)(=O)NC(=O)NC1CC1 | CS(=O)(=O)NC(=O)[N]C1CC1 + [H] | 100.0 |

| substituent | molecule | product | bond dissociation enthalpy (kcal/mol) |
| --- | --- | --- | --- |
| trimethylsilyl | CC#C[SiH2]OC[Si](C)(C)C | CC#C[SiH2] + C[Si](C)(C)C[O] | 104.3 |
| H | CC#C[SiH2]OC | CC#C[SiH2] + C[O] | 113.5 |
| dimethylamino | CC#C[SiH2]OCN(C)C | CC#C[SiH2] + CN(C)C[O] | 114.2 |
| methoxymethyl | CC#C[SiH2]OCCOC | CC#C[SiH2] + COCC[O] | 114.6 |
| oxiranyl | CC#C[SiH2]OCC1CO1 | CC#C[SiH2] + [O]CC1CO1 | 114.7 |